## Hydration of the carbonyl group with O by substituent, computed (gas phase, 298.15 K, from a machine-learned potential, ±0.7 kcal/mol)

substituent,molecule,product,reaction enthalpy (kcal/mol)
carboxy,N#Cc1ccc(CC(C=O)C(=O)O)cc1,N#Cc1ccc(CC(C(=O)O)C(O)O)cc1,-10.7
chloro,N#Cc1ccc(CC(Cl)C=O)cc1,N#Cc1ccc(CC(Cl)C(O)O)cc1,-9.9
2-thienyl,N#Cc1ccc(CC(C=O)c2cccs2)cc1,N#Cc1ccc(CC(c2cccs2)C(O)O)cc1,-8.7
cyclopropyl,N#Cc1ccc(CC(C=O)C2CC2)cc1,N#Cc1ccc(CC(C(O)O)C2CC2)cc1,-8.2
isopropenyl,C=C(C)C(C=O)Cc1ccc(C#N)cc1,C=C(C)C(Cc1ccc(C#N)cc1)C(O)O,-7.7
H,N#Cc1ccc(CCC=O)cc1,N#Cc1ccc(CCC(O)O)cc1,-7.4
methyl,CC(C=O)Cc1ccc(C#N)cc1,CC(Cc1ccc(C#N)cc1)C(O)O,-7.4